Enthalpies of isomers, calculated (gas phase, 298.15 K)

C9H7N5O2S (±0.03 eV)

{"isomer": "O=C(Nc1cncc(/C=N/O)n1)c1ccsn1", "delta_h_relative_to_the_lowest_isomer_listed_ev": 0.200}
{"isomer": "N#Cc1cc(NS(=O)(=O)c2ccncn2)c[nH]1", "delta_h_relative_to_the_lowest_isomer_listed_ev": 0.000}

C11H11NO (±0.02 eV)

{"isomer": "C#CCN(C)c1ccccc1C=O", "delta_h_relative_to_the_lowest_isomer_listed_ev": 2.760}
{"isomer": "Cc1cc(NO)c2ccccc2c1", "delta_h_relative_to_the_lowest_isomer_listed_ev": 1.406}
{"isomer": "c1ccc(COc2cc[nH]c2)cc1", "delta_h_relative_to_the_lowest_isomer_listed_ev": 1.103}
{"isomer": "c1cc2oncc2c2c1CCCC2", "delta_h_relative_to_the_lowest_isomer_listed_ev": 1.102}
{"isomer": "c1ccc(NCc2ccco2)cc1", "delta_h_relative_to_the_lowest_isomer_listed_ev": 1.098}
{"isomer": "Cc1cccc(Nc2ccco2)c1", "delta_h_relative_to_the_lowest_isomer_listed_ev": 0.925}
{"isomer": "Cc1ccccc1Nc1ccco1", "delta_h_relative_to_the_lowest_isomer_listed_ev": 0.905}
{"isomer": "O[C@@H](c1ccccc1)n1cccc1", "delta_h_relative_to_the_lowest_isomer_listed_ev": 0.670}
{"isomer": "CCOc1cccc2cccnc12", "delta_h_relative_to_the_lowest_isomer_listed_ev": 0.500}
{"isomer": "c1cc2oc3c(c2cn1)CCCC3", "delta_h_relative_to_the_lowest_isomer_listed_ev": 0.287}
{"isomer": "OCCc1cncc2ccccc12", "delta_h_relative_to_the_lowest_isomer_listed_ev": 0.249}
{"isomer": "OCCc1ccc2ccccc2n1", "delta_h_relative_to_the_lowest_isomer_listed_ev": 0.000}

C6H13NO3 (±0.02 eV)

{"isomer": "COO[C@@H](C)CNC(C)=O", "delta_h_relative_to_the_lowest_isomer_listed_ev": 3.149}
{"isomer": "CC(=O)OCC[N+](C)(C)[O-]", "delta_h_relative_to_the_lowest_isomer_listed_ev": 2.977}
{"isomer": "OCCC/C(CCO)=N/O", "delta_h_relative_to_the_lowest_isomer_listed_ev": 2.541}
{"isomer": "COC[C@@H](N)COC(C)=O", "delta_h_relative_to_the_lowest_isomer_listed_ev": 1.087}
{"isomer": "C[C@@H](O)C(=O)OCN(C)C", "delta_h_relative_to_the_lowest_isomer_listed_ev": 0.948}
{"isomer": "COCC[C@@H](N)OC(C)=O", "delta_h_relative_to_the_lowest_isomer_listed_ev": 0.786}
{"isomer": "COC(=O)C[C@@H](O)CCN", "delta_h_relative_to_the_lowest_isomer_listed_ev": 0.637}
{"isomer": "CCCOC(=O)[C@@H](O)CN", "delta_h_relative_to_the_lowest_isomer_listed_ev": 0.629}
{"isomer": "CC(=O)NCC(CO)CO", "delta_h_relative_to_the_lowest_isomer_listed_ev": 0.491}
{"isomer": "NC(=O)C[C@@H](CO)CCO", "delta_h_relative_to_the_lowest_isomer_listed_ev": 0.396}
{"isomer": "CCC[C@@H](O)[C@@H](O)C(N)=O", "delta_h_relative_to_the_lowest_isomer_listed_ev": 0.157}
{"isomer": "CC(C)C[C@@](N)(O)C(=O)O", "delta_h_relative_to_the_lowest_isomer_listed_ev": 0.000}

C7H11N3O3S (±0.01 eV)

{"isomer": "CS(=O)(=O)[C@@H]1CC[C@@H]1Oc1nnc[nH]1", "delta_h_relative_to_the_lowest_isomer_listed_ev": 0.078}
{"isomer": "CS(=O)(=O)[C@@H]1CC[C@H]1Oc1nnc[nH]1", "delta_h_relative_to_the_lowest_isomer_listed_ev": 0.000}

C13H15F3O3 (±0.04 eV)

{"isomer": "C[C@@H](c1cccc(OCOC(F)(F)F)c1)[C@@H]1CCO1", "delta_h_relative_to_the_lowest_isomer_listed_ev": 1.125}
{"isomer": "Oc1ccc(CC2CCOCC2)cc1OC(F)(F)F", "delta_h_relative_to_the_lowest_isomer_listed_ev": 0.000}

C6H8O3 (±0.008 eV)

{"isomer": "O=C(O)/C=C\\C[C@@H]1CO1", "delta_h_relative_to_the_lowest_isomer_listed_ev": 0.052}
{"isomer": "O=C(O)/C=C/C[C@@H]1CO1", "delta_h_relative_to_the_lowest_isomer_listed_ev": 0.000}

C10H12O3S2 (±0.011 eV)

{"isomer": "C=C[C@@H](S/C=C\\c1ccco1)S(C)(=O)=O", "delta_h_relative_to_the_lowest_isomer_listed_ev": 0.011}
{"isomer": "C=C[C@@H](S/C=C/c1ccco1)S(C)(=O)=O", "delta_h_relative_to_the_lowest_isomer_listed_ev": 0.000}

C4H9NS (±0.007 eV)

{"isomer": "CC[C@@H]1N[C@@H]1S", "delta_h_relative_to_the_lowest_isomer_listed_ev": 0.073}
{"isomer": "CC[C@@H]1N[C@H]1S", "delta_h_relative_to_the_lowest_isomer_listed_ev": 0.000}